Geometry and vibrations (calculated, isolated molecules, Å, at the energy minimum)

CC(=O)Oc1ccnc(C=O)n1, C7H6N2O3:

Vibrational wavenumbers, cm⁻¹: 34, 66, 82, 99, 129, 192, 208, 256, 331, 416, 445, 472, 554, 583, 621, 686, 696, 778, 806, 848, 901, 1001, 1006, 1014, 1022, 1053, 1072, 1125, 1227, 1246, 1275, 1305, 1397, 1412, 1428, 1479, 1485, 1486, 1611, 1618, 1783, 1832, 2986, 3069, 3144, 3188, 3194, 3253
Zero-point energy: 79.9 kcal/mol
Entropy at 298.15 K (vibrations below 60 cm^-1 counted as 60): 436.7 J/(mol K)
Rotational constants (GHz): 1.997, 0.559, 0.456

18
CC(=O)Oc1ccnc(C=O)n1
C 0.723 2.008 0.768
C -0.205 -2.159 1.065
C 0.503 3.477 0.603
O -0.778 -2.032 -3.533
H -0.145 -2.810 1.927
H -0.501 3.732 0.937
O 1.563 1.478 1.434
N -0.364 -0.599 -1.155
H -0.676 -3.712 -2.409
O -0.193 1.320 0.010
C -0.448 -1.932 -1.167
C -0.650 -2.615 -2.489
H 1.242 4.017 1.181
H 0.031 -0.321 2.167
N -0.373 -2.751 -0.123
C -0.109 -0.788 1.208
H 0.576 3.738 -0.450
C -0.196 -0.051 0.028

CC(=O)Oc1ccnc(CCO)n1, C8H10N2O3:

Vibrational wavenumbers, cm⁻¹: 23, 33, 65, 95, 114, 156, 176, 237, 252, 268, 345, 416, 440, 505, 552, 579, 597, 598, 639, 708, 764, 798, 836, 877, 889, 951, 1000, 1004, 1013, 1041, 1072, 1079, 1109, 1125, 1215, 1222, 1243, 1248, 1287, 1316, 1357, 1402, 1411, 1449, 1452, 1467, 1479, 1485, 1486, 1514, 1610, 1634, 1832, 3012, 3045, 3069, 3100, 3105, 3145, 3187, 3189, 3259, 3754
Zero-point energy: 113.4 kcal/mol
Entropy at 298.15 K (vibrations below 60 cm^-1 counted as 60): 465.1 J/(mol K)
Rotational constants (GHz): 2.507, 0.366, 0.333

23
CC(=O)Oc1ccnc(CCO)n1
H 1.816 1.464 1.420
C 1.273 0.930 0.661
H -1.470 -0.451 -2.811
H -1.539 -1.851 -1.757
H 1.326 -0.579 -3.508
N 1.203 -0.141 -1.474
H 2.897 0.764 -0.728
H -0.927 1.405 5.112
C -1.328 1.455 4.106
C 1.860 0.533 -0.524
H -1.569 2.483 3.846
H -2.242 0.872 4.031
O -0.831 0.960 1.874
C -0.315 0.924 3.144
C -0.075 -0.429 -1.224
O 0.753 -1.077 -4.103
H 0.671 -2.620 -2.723
C -0.855 -1.174 -2.269
C -0.064 0.575 0.802
N -0.739 -0.092 -0.109
H -0.629 -2.528 -3.911
O 0.775 0.510 3.410
C 0.010 -1.933 -3.262

CC(=O)Oc1ccncn1, C6H6N2O2:

Vibrational wavenumbers, cm⁻¹: 38, 67, 92, 137, 251, 333, 386, 408, 544, 554, 594, 664, 704, 783, 827, 864, 954, 980, 1008, 1018, 1033, 1072, 1097, 1192, 1225, 1246, 1287, 1338, 1410, 1421, 1479, 1487, 1506, 1616, 1624, 1831, 3069, 3146, 3187, 3187, 3200, 3250
Zero-point energy: 74.5 kcal/mol
Entropy at 298.15 K (vibrations below 60 cm^-1 counted as 60): 392.0 J/(mol K)
Rotational constants (GHz): 3.923, 0.846, 0.736

16
CC(=O)Oc1ccncn1
H -0.305 -2.619 2.262
H -0.710 1.026 -3.599
C 0.746 -1.148 1.159
N -0.697 2.370 -2.043
C -0.295 0.153 -0.533
C -0.610 1.136 -2.528
O 1.492 -0.271 1.484
C -0.577 2.472 -0.715
O -0.169 -1.036 0.144
H 0.708 -3.266 0.981
H -0.646 3.469 -0.299
C 0.656 -2.513 1.762
C -0.372 1.381 0.111
H 1.462 -2.644 2.475
N -0.413 0.010 -1.837
H -0.271 1.480 1.178

CC(=O)Oc1nccc(C(=O)O)n1, C7H6N2O4:

Vibrational wavenumbers, cm⁻¹: 11, 60, 65, 98, 105, 159, 192, 250, 324, 376, 441, 444, 544, 549, 579, 607, 664, 689, 711, 758, 802, 818, 886, 916, 978, 1015, 1019, 1041, 1072, 1103, 1173, 1217, 1226, 1297, 1329, 1404, 1414, 1426, 1480, 1486, 1487, 1610, 1638, 1838, 1842, 3070, 3146, 3188, 3196, 3241, 3647
Zero-point energy: 83.8 kcal/mol
Entropy at 298.15 K (vibrations below 60 cm^-1 counted as 60): 451.9 J/(mol K)
Rotational constants (GHz): 1.573, 0.507, 0.416

19
CC(=O)Oc1nccc(C(=O)O)n1
C -0.550 1.753 1.810
C -0.662 0.041 -0.211
H -2.580 1.102 2.142
H 0.068 -3.883 -2.099
N -1.755 0.144 0.522
O 2.756 1.986 0.253
C 1.818 2.297 1.146
C -0.350 -2.902 -2.288
C -1.689 1.010 1.537
N 0.479 0.693 -0.062
H -1.400 -2.982 -2.558
C 0.523 1.549 0.961
H 0.170 -2.421 -3.114
O 0.255 -2.382 -0.009
H 2.376 1.313 -0.337
O 1.976 3.099 2.023
O -0.735 -0.809 -1.283
H -0.483 2.454 2.626
C -0.217 -2.063 -1.060

CC(=O)Oc1nccc(C=O)n1, C7H6N2O3:

Vibrational wavenumbers, cm⁻¹: 18, 61, 75, 98, 118, 200, 204, 263, 326, 410, 445, 508, 559, 589, 596, 679, 706, 786, 830, 865, 919, 982, 1011, 1016, 1021, 1044, 1072, 1103, 1216, 1233, 1294, 1324, 1371, 1407, 1428, 1479, 1481, 1487, 1609, 1627, 1769, 1834, 2996, 3070, 3146, 3187, 3193, 3233
Zero-point energy: 79.9 kcal/mol
Entropy at 298.15 K (vibrations below 60 cm^-1 counted as 60): 437.7 J/(mol K)
Rotational constants (GHz): 2.176, 0.547, 0.479

18
CC(=O)Oc1nccc(C=O)n1
H -0.089 -3.570 -2.519
H 1.167 2.911 1.834
N 0.868 -0.414 1.366
O 0.921 -1.347 -1.698
H -1.627 2.995 -0.772
O -0.510 4.273 0.334
H -1.636 -3.121 -1.754
N -0.663 0.781 -0.010
C -0.088 -0.313 0.458
C -0.196 1.926 0.496
O -0.579 -1.500 -0.025
H -0.424 -3.987 -0.819
C 1.315 0.744 1.858
H 2.096 0.676 2.603
C -0.566 -3.245 -1.602
C -0.835 3.170 -0.029
C 0.033 -1.948 -1.167
C 0.813 1.969 1.446

CC(=O)Oc1nccc(CO)n1, C7H8N2O3:

Vibrational wavenumbers, cm⁻¹: 19, 44, 62, 93, 99, 184, 203, 247, 334, 386, 425, 462, 488, 562, 591, 599, 629, 699, 764, 822, 842, 922, 998, 1010, 1016, 1036, 1048, 1071, 1119, 1123, 1215, 1233, 1263, 1271, 1328, 1343, 1404, 1422, 1467, 1481, 1487, 1493, 1513, 1609, 1642, 1833, 3013, 3047, 3070, 3146, 3187, 3191, 3214, 3720
Zero-point energy: 95.1 kcal/mol
Entropy at 298.15 K (vibrations below 60 cm^-1 counted as 60): 447.6 J/(mol K)
Rotational constants (GHz): 1.594, 0.642, 0.505

20
CC(=O)Oc1nccc(CO)n1
H 3.060 -1.560 0.941
H -2.251 1.318 -3.736
H -1.479 2.590 -2.754
O 3.246 0.417 0.410
H -3.065 1.985 -2.296
N 0.620 0.247 0.309
N -1.536 -0.527 0.944
C 0.418 -1.449 1.956
H 2.511 0.802 -0.085
C -1.466 0.654 -1.887
H -1.619 -1.995 2.385
H 0.872 -2.135 2.655
C -2.109 1.704 -2.733
C -0.704 0.218 0.251
O -1.144 -0.448 -2.223
C -0.952 -1.371 1.805
H 2.995 -0.402 2.268
C 2.691 -0.571 1.231
C 1.187 -0.595 1.170
O -1.276 1.121 -0.612